# Calculated conformers (isolated molecules, atoms numbered as in the SMILES, hydrogens last, machine-learned potential, ±0.4 kJ/mol)

## O=C(N[C@@H]1CC[C@@H]2CCCC[C@H]2C1)c1nnns1

| conformer | shape | ΔE (kJ/mol) |
| --- | --- | --- |
| 1 | O1-C2-N3-C4 -2°; C2-N3-C4-C5 -81°; O1-C2-C14-N15 178° | 0.0 |
| 2 | O1-C2-N3-C4 1°; C2-N3-C4-C5 -154°; O1-C2-C14-N15 -179° | 1.8 |
| 3 | O1-C2-N3-C4 2°; C2-N3-C4-C5 -159°; O1-C2-C14-N15 -178° | 3.3 |
| 4 | O1-C2-N3-C4 1°; C2-N3-C4-C5 61°; O1-C2-C14-N15 -179° | 6.2 |

## O=C(N[C@@H]1CC[C@H]2CCCC[C@@H]2C1)c1nnns1

| conformer | shape | ΔE (kJ/mol) |
| --- | --- | --- |
| 1 | O1-C2-N3-C4 3°; C2-N3-C4-C5 -155°; O1-C2-C14-N15 -178°; N3 on C4 equatorial; C8 on C7 equatorial; C11 on C12 equatorial; C6 on C7 equatorial; C13 on C12 equatorial | 0.0 |
| 2 | O1-C2-N3-C4 -180°; C2-N3-C4-C5 -151°; O1-C2-C14-N15 171°; N3 on C4 equatorial; C8 on C7 equatorial; C11 on C12 equatorial; C6 on C7 equatorial; C13 on C12 equatorial | 20.6 |
| 3 | O1-C2-N3-C4 -175°; C2-N3-C4-C5 -158°; O1-C2-C14-N15 180°; N3 on C4 equatorial; C8 on C7 equatorial; C11 on C12 equatorial; C6 on C7 equatorial; C13 on C12 equatorial | 20.6 |
| 4 | O1-C2-N3-C4 176°; C2-N3-C4-C5 -82°; O1-C2-C14-N15 -175°; N3 on C4 equatorial; C8 on C7 equatorial; C11 on C12 equatorial; C6 on C7 equatorial; C13 on C12 equatorial | 20.8 |
| 5 | O1-C2-N3-C4 3°; C2-N3-C4-C5 -158°; O1-C2-C14-N15 -179° | 26.9 |

## O=C(N[C@@H]1CC[C@@H]2CCCC[C@H]2N1)[C@H]1CSCc2ccccc21

| conformer | shape | ΔE (kJ/mol) |
| --- | --- | --- |
| 1 | O1-C2-N3-C4 11°; C2-N3-C4-C5 -178°; O1-C2-C14-C15 -109°; N3 on C4 axial; C8 on C7 equatorial; C11 on C12 equatorial; C6 on C7 equatorial; N13 on C12 equatorial | 0.0 |
| 2 | O1-C2-N3-C4 -1°; C2-N3-C4-C5 -175°; O1-C2-C14-C15 -42°; N3 on C4 axial; C8 on C7 equatorial; C11 on C12 equatorial; C6 on C7 equatorial; N13 on C12 equatorial | 1.7 |
| 3 | O1-C2-N3-C4 4°; C2-N3-C4-C5 -172°; O1-C2-C14-C15 156°; N3 on C4 axial; C8 on C7 equatorial; C11 on C12 equatorial; C6 on C7 equatorial; N13 on C12 equatorial | 3.2 |
| 4 | O1-C2-N3-C4 4°; C2-N3-C4-C5 -85°; O1-C2-C14-C15 164°; N3 on C4 axial; C8 on C7 equatorial; C11 on C12 equatorial; C6 on C7 equatorial; N13 on C12 equatorial | 6.4 |

## O=C(N[C@@H]1CC[C@@H]2CCCCC[C@@H]2C1)c1csc2c1CCN2

| conformer | shape | ΔE (kJ/mol) |
| --- | --- | --- |
| 1 | O1-C2-N3-C4 1°; C2-N3-C4-C5 -77°; O1-C2-C15-C16 161°; N3 on C4 equatorial; C8 on C7 axial; C12 on C13 equatorial | 0.0 |
| 2 | O1-C2-N3-C4 4°; C2-N3-C4-C5 -154°; O1-C2-C15-C16 -152°; N3 on C4 equatorial; C8 on C7 axial; C12 on C13 equatorial | 0.3 |
| 3 | O1-C2-N3-C4 5°; C2-N3-C4-C5 -156°; O1-C2-C15-C16 160°; N3 on C4 equatorial; C8 on C7 axial; C12 on C13 equatorial | 5.8 |
| 4 | O1-C2-N3-C4 0°; C2-N3-C4-C5 62°; O1-C2-C15-C16 156°; N3 on C4 equatorial; C8 on C7 axial; C12 on C13 equatorial | 6.7 |
| 5 | O1-C2-N3-C4 -2°; C2-N3-C4-C5 -98°; O1-C2-C15-C16 153°; N3 on C4 equatorial; C8 on C7 axial; C12 on C13 equatorial | 6.8 |